**Calculated conformers (isolated molecules, atoms numbered as in the SMILES, hydrogens last, machine-learned potential, ±0.1 kcal/mol)**

NC(=O)[C@@]1(N)O[C@@H]1Cl:

{"conformer": "1", "shape": "H9-N1-C2-O3 -8°; N1-C2-C4-N5 -151°; C2-C4-N5-H11 -147°", "energy_above_the_lowest_kcal_per_mol": 0.00}
{"conformer": "2", "shape": "H9-N1-C2-O3 -7°; N1-C2-C4-N5 9°; C2-C4-N5-H11 -162°", "energy_above_the_lowest_kcal_per_mol": 1.19}
{"conformer": "3", "shape": "H9-N1-C2-O3 -9°; N1-C2-C4-N5 -165°; C2-C4-N5-H11 39°", "energy_above_the_lowest_kcal_per_mol": 1.41}

NC(=O)[C@@]1(N)O[C@H]1Cl:

{"conformer": "1", "shape": "H9-N1-C2-O3 -179°; N1-C2-C4-N5 -142°; C2-C4-N5-H11 -148°", "energy_above_the_lowest_kcal_per_mol": 0.00}
{"conformer": "2", "shape": "H9-N1-C2-O3 8°; N1-C2-C4-N5 -142°; C2-C4-N5-H11 -27°", "energy_above_the_lowest_kcal_per_mol": 1.40}
{"conformer": "3", "shape": "H9-N1-C2-O3 -6°; N1-C2-C4-N5 30°; C2-C4-N5-H11 64°", "energy_above_the_lowest_kcal_per_mol": 3.44}

NC(=O)[C@@]1(/N=C/[C@@H]2CS[C@@H]3COCC[C@@H]23)[C@H](S)[C@@H]1F:

{"conformer": "1", "shape": "H20-N1-C2-O3 1°; N1-C2-C4-N5 -1°; C2-C4-N5-C6 -170°; N5-C6-C7-C8 -125°; C4-C16-S17-H35 -94°; S9 on C10 equatorial; C7 on C15 equatorial", "energy_above_the_lowest_kcal_per_mol": 0.00}
{"conformer": "2", "shape": "H20-N1-C2-O3 170°; N1-C2-C4-N5 -3°; C2-C4-N5-C6 -105°; N5-C6-C7-C8 -128°; C4-C16-S17-H35 42°; S9 on C10 equatorial; C7 on C15 equatorial", "energy_above_the_lowest_kcal_per_mol": 1.47}
{"conformer": "3", "shape": "H20-N1-C2-O3 169°; N1-C2-C4-N5 -4°; C2-C4-N5-C6 -108°; N5-C6-C7-C8 -126°; C4-C16-S17-H35 -141°; S9 on C10 equatorial; C7 on C15 equatorial", "energy_above_the_lowest_kcal_per_mol": 1.65}
{"conformer": "4", "shape": "H20-N1-C2-O3 171°; N1-C2-C4-N5 0°; C2-C4-N5-C6 -105°; N5-C6-C7-C8 113°; C4-C16-S17-H35 -142°; S9 on C10 equatorial; C7 on C15 equatorial", "energy_above_the_lowest_kcal_per_mol": 2.98}
{"conformer": "5", "shape": "H20-N1-C2-O3 -10°; N1-C2-C4-N5 3°; C2-C4-N5-C6 92°; N5-C6-C7-C8 107°; C4-C16-S17-H35 -61°; S9 on C10 equatorial; C7 on C15 equatorial", "energy_above_the_lowest_kcal_per_mol": 3.19}

NC(=O)[C@@]1(/N=C/[C@@H]2CS[C@H]3COCC[C@@H]23)[C@H](F)[C@@H]1S:

{"conformer": "1", "shape": "H20-N1-C2-O3 -1°; N1-C2-C4-N5 -4°; C2-C4-N5-C6 93°; N5-C6-C7-C8 108°; C16-C18-S19-H36 5°; S9 on C10 axial; C7 on C15 equatorial", "energy_above_the_lowest_kcal_per_mol": 0.00}
{"conformer": "2", "shape": "H20-N1-C2-O3 -9°; N1-C2-C4-N5 5°; C2-C4-N5-C6 114°; N5-C6-C7-C8 -124°; C16-C18-S19-H36 -141°; S9 on C10 equatorial; C7 on C15 axial", "energy_above_the_lowest_kcal_per_mol": 0.17}
{"conformer": "3", "shape": "H20-N1-C2-O3 -7°; N1-C2-C4-N5 4°; C2-C4-N5-C6 107°; N5-C6-C7-C8 104°; C16-C18-S19-H36 -143°; S9 on C10 equatorial; C7 on C15 axial", "energy_above_the_lowest_kcal_per_mol": 0.80}
{"conformer": "4", "shape": "H20-N1-C2-O3 9°; N1-C2-C4-N5 -1°; C2-C4-N5-C6 -95°; N5-C6-C7-C8 124°; C16-C18-S19-H36 -29°; S9 on C10 axial; C7 on C15 equatorial", "energy_above_the_lowest_kcal_per_mol": 0.98}
{"conformer": "5", "shape": "H20-N1-C2-O3 -9°; N1-C2-C4-N5 4°; C2-C4-N5-C6 109°; N5-C6-C7-C8 -142°; C16-C18-S19-H36 -135°; S9 on C10 axial; C7 on C15 equatorial", "energy_above_the_lowest_kcal_per_mol": 2.48}

NC(=O)[C@@]1(/N=C\[C@@H]2CS[C@H]3COCC[C@H]23)[C@@H](F)[C@@H]1S:

{"conformer": "1", "shape": "H20-N1-C2-O3 179°; N1-C2-C4-N5 -45°; C2-C4-N5-C6 -76°; N5-C6-C7-C8 -130°; C16-C18-S19-H36 -34°; S9 on C10 equatorial; C7 on C15 equatorial", "energy_above_the_lowest_kcal_per_mol": 0.00}
{"conformer": "2", "shape": "H20-N1-C2-O3 -159°; N1-C2-C4-N5 -6°; C2-C4-N5-C6 87°; N5-C6-C7-C8 -123°; C16-C18-S19-H36 87°; S9 on C10 equatorial; C7 on C15 equatorial", "energy_above_the_lowest_kcal_per_mol": 2.24}
{"conformer": "3", "shape": "H20-N1-C2-O3 -8°; N1-C2-C4-N5 178°; C2-C4-N5-C6 66°; N5-C6-C7-C8 -123°; C16-C18-S19-H36 94°; S9 on C10 equatorial; C7 on C15 equatorial", "energy_above_the_lowest_kcal_per_mol": 2.33}
{"conformer": "4", "shape": "H20-N1-C2-O3 165°; N1-C2-C4-N5 113°; C2-C4-N5-C6 81°; N5-C6-C7-C8 -119°; C16-C18-S19-H36 86°; S9 on C10 equatorial; C7 on C15 equatorial", "energy_above_the_lowest_kcal_per_mol": 3.30}
{"conformer": "5", "shape": "H20-N1-C2-O3 176°; N1-C2-C4-N5 -48°; C2-C4-N5-C6 -75°; N5-C6-C7-C8 -128°; C16-C18-S19-H36 -35°", "energy_above_the_lowest_kcal_per_mol": 5.81}

NC(=O)[C@]1(/N=C\c2ccc(C(=O)O)cn2)NC[C@@H](O)CN1:

{"conformer": "1", "shape": "H22-N1-C2-O3 -169°; N1-C2-C4-N5 73°; C2-C4-N5-C6 51°; N5-C6-C7-C8 -123°; C9-C10-C11-O12 -179°; C2 on C4 axial; N5 on C4 equatorial; O19 on C18 axial; hydrogen bond O19-H···N21 2.24 Å; hydrogen bond N21-H···N15 2.05 Å", "energy_above_the_lowest_kcal_per_mol": 0.00}
{"conformer": "2", "shape": "H22-N1-C2-O3 173°; N1-C2-C4-N5 86°; C2-C4-N5-C6 161°; N5-C6-C7-C8 -140°; C9-C10-C11-O12 -177°; C2 on C4 axial; N5 on C4 equatorial; O19 on C18 axial; hydrogen bond N16-H···N15 2.27 Å; hydrogen bond O19-H···N15 2.13 Å", "energy_above_the_lowest_kcal_per_mol": 0.11}
{"conformer": "3", "shape": "H22-N1-C2-O3 13°; N1-C2-C4-N5 -158°; C2-C4-N5-C6 44°; N5-C6-C7-C8 -150°; C9-C10-C11-O12 -180°; hydrogen bond O19-H···N5 1.97 Å; hydrogen bond N21-H···N15 2.18 Å", "energy_above_the_lowest_kcal_per_mol": 2.04}
{"conformer": "4", "shape": "H22-N1-C2-O3 -7°; N1-C2-C4-N5 69°; C2-C4-N5-C6 50°; N5-C6-C7-C8 -122°; C9-C10-C11-O12 1°; C2 on C4 axial; N5 on C4 equatorial; O19 on C18 axial; hydrogen bond N21-H···N15 2.09 Å", "energy_above_the_lowest_kcal_per_mol": 4.31}